## Reaction enthalpies from bond strengths (computed, isolated molecules, 298.15 K, bond dissociation enthalpies in kJ/mol, ±3 kJ/mol)

O=C(Nc1nnsc1Cc1nccnn1)c1ccsc1 + CCl -> C + O=C(Nc1nnsc1Cc1nccnn1)c1csc(Cl)c1; broken H-C in O=C(Nc1nnsc1Cc1nccnn1)c1ccsc1 494, C-Cl in CCl 350; formed H-C in C 438, C-Cl in O=C(Nc1nnsc1Cc1nccnn1)c1csc(Cl)c1 407; ΔH 844 - 845 = -1 kJ/mol

Cc1nc2ccc(CN)cc2[nH]1 + CCl -> CCc1ccc2nc(C)[nH]c2c1 + NCl; broken C-N in Cc1nc2ccc(CN)cc2[nH]1 305, C-Cl in CCl 350; formed C-C in CCc1ccc2nc(C)[nH]c2c1 322, N-Cl in NCl 256; ΔH 655 - 578 = 77 kJ/mol